Computed bond lengths and angles (isolated molecules, atoms numbered as in the SMILES, hydrogens last)

O=CC/C=C/C(=O)CCc1ccccc1:

bond     length (Å)
O1=C2    1.205
C2-C3    1.515
C3-C4    1.497
C4=C5    1.337
C5-C6    1.478
C6=O7    1.218
C6-C8    1.514
C8-C9    1.539
C9-C10   1.504
C10:C11  1.394
C11:C12  1.392
C12:C13  1.390
C13:C14  1.392
C14:C15  1.390
C15:C10  1.396

angle        value (degrees)
O1-C2-C3     123.9
C2-C3-C4     109.2
C3-C4-C5     123.8
C4-C5-C6     125.4
C5-C6-O7     119.1
C5-C6-C8     121.2
O7-C6-C8     119.6
C6-C8-C9     110.0
C8-C9-C10    111.9
C9-C10-C11   120.8
C9-C10-C15   120.5
C11-C10-C15  118.6
C10-C11-C12  120.7
C11-C12-C13  120.2

O=CC/C=C\C(=O)CCc1ccccc1:

bond     length (Å)
O1=C2    1.207
C2-C3    1.504
C3-C4    1.493
C4=C5    1.340
C5-C6    1.481
C6=O7    1.218
C6-C8    1.511
C8-C9    1.523
C9-C10   1.504
C10:C11  1.394
C11:C12  1.391
C12:C13  1.390
C13:C14  1.391
C14:C15  1.390
C15:C10  1.395

angle        value (degrees)
O1-C2-C3     124.9
C2-C3-C4     113.5
C3-C4-C5     126.1
C4-C5-C6     124.4
C5-C6-O7     122.5
C5-C6-C8     115.8
O7-C6-C8     121.8
C6-C8-C9     113.5
C8-C9-C10    111.3
C9-C10-C11   120.7
C9-C10-C15   120.7
C11-C10-C15  118.5
C10-C11-C12  120.9
C11-C12-C13  120.1

C=CCc1ccnc(B(O)O)n1:

bond    length (Å)
C1=C2   1.331
C2-C3   1.502
C3-C4   1.503
C4:C5   1.392
C5:C6   1.384
C6:N7   1.335
N7:C8   1.341
C8-B9   1.587
B9-O10  1.351
B9-O11  1.351
C8:N12  1.343
N12:C4  1.336

angle       value (degrees)
C1-C2-C3    123.9
C2-C3-C4    110.5
C3-C4-C5    121.9
C3-C4-N12   117.4
C5-C4-N12   120.7
C4-C5-C6    117.5
C5-C6-N7    122.2
C6-N7-C8    116.4
N7-C8-B9    117.2
N7-C8-N12   125.5
B9-C8-N12   117.3
C8-B9-O10   119.7
C8-B9-O11   119.8
O10-B9-O11  120.4

O=C(Br)CCC(=O)CCO:

bond    length (Å)
O1=C2   1.182
C2-Br3  1.958
C2-C4   1.503
C4-C5   1.516
C5-C6   1.515
C6=O7   1.214
C6-C8   1.507
C8-C9   1.517
C9-O10  1.414

angle      value (degrees)
O1-C2-Br3  120.6
O1-C2-C4   127.3
Br3-C2-C4  112.1
C2-C4-C5   111.0
C4-C5-C6   112.1
C5-C6-O7   120.9
C5-C6-C8   116.9
O7-C6-C8   122.1
C6-C8-C9   112.6
C8-C9-O10  111.9